Conformers (computed, isolated molecules, atoms numbered as in the SMILES, hydrogens last, machine-learned potential, ±0.4 kJ/mol):

C=C[C@H](OC)OC/C=C/SC:

| conformer | shape | ΔE (kJ/mol) |
| --- | --- | --- |
| 1 | C1-C2-C3-O4 130°; C2-C3-O4-C5 -62°; C2-C3-O6-C7 -173°; C3-O6-C7-C8 67°; O6-C7-C8-C9 -120° | 0.0 |
| 2 | C1-C2-C3-O4 150°; C2-C3-O4-C5 169°; C2-C3-O6-C7 69°; C3-O6-C7-C8 -167°; O6-C7-C8-C9 -127° | 5.5 |
| 3 | C1-C2-C3-O4 -25°; C2-C3-O4-C5 -70°; C2-C3-O6-C7 -170°; C3-O6-C7-C8 -178°; O6-C7-C8-C9 -129° | 7.0 |
| 4 | C1-C2-C3-O4 -114°; C2-C3-O4-C5 77°; C2-C3-O6-C7 -174°; C3-O6-C7-C8 170°; O6-C7-C8-C9 128° | 7.5 |
| 5 | C1-C2-C3-O4 -128°; C2-C3-O4-C5 174°; C2-C3-O6-C7 -80°; C3-O6-C7-C8 -180°; O6-C7-C8-C9 -2° | 8.2 |

C=C[C@H](OC)OC/C=C\SC:

| conformer | shape | ΔE (kJ/mol) |
| --- | --- | --- |
| 1 | C1-C2-C3-O4 -6°; C2-C3-O4-C5 172°; C2-C3-O6-C7 65°; C3-O6-C7-C8 -174°; O6-C7-C8-C9 -138° | 0.0 |
| 2 | C1-C2-C3-O4 131°; C2-C3-O4-C5 -63°; C2-C3-O6-C7 -173°; C3-O6-C7-C8 174°; O6-C7-C8-C9 138° | 0.1 |
| 3 | C1-C2-C3-O4 -127°; C2-C3-O4-C5 172°; C2-C3-O6-C7 56°; C3-O6-C7-C8 -97°; O6-C7-C8-C9 134° | 3.5 |
| 4 | C1-C2-C3-O4 -138°; C2-C3-O4-C5 176°; C2-C3-O6-C7 58°; C3-O6-C7-C8 170°; O6-C7-C8-C9 -136° | 3.8 |

O=C(NCCOc1ncon1)[C@]1(NO)CN(CO)[C@H]2NCC[C@H]21:

| conformer | shape | ΔE (kJ/mol) |
| --- | --- | --- |
| 1 | O1-C2-N3-C4 -8°; C2-N3-C4-C5 -79°; N3-C4-C5-O6 -55°; C4-C5-O6-C7 -75°; C5-O6-C7-N8 162°; hydrogen bond N3-H···O18 2.00 Å; hydrogen bond O18-H···N8 2.13 Å | 0.0 |
| 2 | O1-C2-N3-C4 15°; C2-N3-C4-C5 68°; N3-C4-C5-O6 54°; C4-C5-O6-C7 -140°; C5-O6-C7-N8 153°; hydrogen bond N3-H···O14 2.12 Å; hydrogen bond O14-H···N8 2.04 Å | 5.3 |
| 3 | O1-C2-N3-C4 15°; C2-N3-C4-C5 70°; N3-C4-C5-O6 55°; C4-C5-O6-C7 -160°; C5-O6-C7-N8 161° | 7.5 |
| 4 | O1-C2-N3-C4 -12°; C2-N3-C4-C5 -83°; N3-C4-C5-O6 -61°; C4-C5-O6-C7 153°; C5-O6-C7-N8 -173°; hydrogen bond N3-H···O14 2.28 Å; hydrogen bond O18-H···O1 1.97 Å | 8.3 |
| 5 | O1-C2-N3-C4 8°; C2-N3-C4-C5 70°; N3-C4-C5-O6 60°; C4-C5-O6-C7 -168°; C5-O6-C7-N8 -12°; hydrogen bond N3-H···O14 2.02 Å; hydrogen bond O14-H···O18 2.02 Å | 15.2 |

O=C(NCCOc1ncon1)[C@]1(NO)CN(CO)[C@H]2NCC[C@@H]21:

| conformer | shape | ΔE (kJ/mol) |
| --- | --- | --- |
| 1 | O1-C2-N3-C4 -6°; C2-N3-C4-C5 -95°; N3-C4-C5-O6 57°; C4-C5-O6-C7 76°; C5-O6-C7-N8 -175° | 0.0 |
| 2 | O1-C2-N3-C4 -4°; C2-N3-C4-C5 -76°; N3-C4-C5-O6 -178°; C4-C5-O6-C7 80°; C5-O6-C7-N8 0°; hydrogen bond N3-H···O14 1.98 Å | 8.1 |
| 3 | O1-C2-N3-C4 -6°; C2-N3-C4-C5 -74°; N3-C4-C5-O6 -57°; C4-C5-O6-C7 -77°; C5-O6-C7-N8 -5°; hydrogen bond N3-H···O14 1.95 Å | 8.6 |
| 4 | O1-C2-N3-C4 4°; C2-N3-C4-C5 78°; N3-C4-C5-O6 168°; C4-C5-O6-C7 81°; C5-O6-C7-N8 0°; hydrogen bond N3-H···O14 1.93 Å | 13.6 |
| 5 | O1-C2-N3-C4 -1°; C2-N3-C4-C5 79°; N3-C4-C5-O6 178°; C4-C5-O6-C7 -80°; C5-O6-C7-N8 180°; hydrogen bond N3-H···O18 1.97 Å | 16.2 |

CC(=O)N/C(CC1CC1)=N/O:

| conformer | shape | ΔE (kJ/mol) |
| --- | --- | --- |
| 1 | C1-C2-N4-C5 174°; C2-N4-C5-C6 18°; N4-C5-C6-C7 67°; C5-C6-C7-C8 74°; C5-N10-O11-H23 -178° | 0.0 |
| 2 | C1-C2-N4-C5 180°; C2-N4-C5-C6 -13°; N4-C5-C6-C7 -70°; C5-C6-C7-C8 -143°; C5-N10-O11-H23 178° | 0.0 |
| 3 | C1-C2-N4-C5 -3°; C2-N4-C5-C6 176°; N4-C5-C6-C7 -8°; C5-C6-C7-C8 152°; C5-N10-O11-H23 -179° | 5.1 |
| 4 | C1-C2-N4-C5 180°; C2-N4-C5-C6 -2°; N4-C5-C6-C7 -87°; C5-C6-C7-C8 30°; C5-N10-O11-H23 176° | 7.0 |

C[N+](C)([O-])CCCCl:

| conformer | shape | ΔE (kJ/mol) |
| --- | --- | --- |
| 1 | C1-N2-C5-C6 66°; N2-C5-C6-C7 162°; C5-C6-C7-Cl8 63° | 0.0 |
| 2 | C1-N2-C5-C6 165°; N2-C5-C6-C7 -86°; C5-C6-C7-Cl8 -67° | 0.5 |
| 3 | C1-N2-C5-C6 -178°; N2-C5-C6-C7 -63°; C5-C6-C7-Cl8 -168° | 2.7 |
| 4 | C1-N2-C5-C6 95°; N2-C5-C6-C7 -63°; C5-C6-C7-Cl8 -58° | 4.4 |
| 5 | C1-N2-C5-C6 172°; N2-C5-C6-C7 -175°; C5-C6-C7-Cl8 63° | 6.8 |